## Calculated reaction enthalpies from bond strengths (isolated molecules, 298.15 K, bond dissociation enthalpies in kcal/mol, ±0.5 kcal/mol)

C=CC1CCC(C(=O)O)CC1 + hydrogen bromide (Br) -> C=CC1CCC(C(=O)O)C(Br)C1 + hydrogen ([H][H]): ΔH 11.1 kcal/mol
  broken: C-H in C=CC1CCC(C(=O)O)CC1 99.7, Br-H in hydrogen bromide (Br) 87.2
  formed: C-Br in C=CC1CCC(C(=O)O)C(Br)C1 71.7, H-H in hydrogen ([H][H]) 104.1